Computed conformers (gas phase, atoms numbered as in the SMILES, hydrogens last, ±0.4 kJ/mol)

**CC(=O)[C@@H]1C[C@H](N(B(O)O)C(=O)c2nncs2)OCO1**

conformer,shape,relative energy (kJ/mol)
1,C1-C2-C4-C5 113°; C5-C6-N7-B8 -61°; C6-N7-B8-O9 142°; N7-B8-O9-H28 175°; N7-B8-O10-H29 -8°; C2 on C4 equatorial; N7 on C6 equatorial; hydrogen bond O10-H···O18 1.95 Å,0.0
2,C1-C2-C4-C5 135°; C5-C6-N7-B8 -78°; C6-N7-B8-O9 -173°; N7-B8-O9-H28 176°; N7-B8-O10-H29 -17°; C2 on C4 equatorial; N7 on C6 equatorial; hydrogen bond O10-H···O18 1.94 Å,15.1
3,C1-C2-C4-C5 113°; C5-C6-N7-B8 135°; C6-N7-B8-O9 -178°; N7-B8-O9-H28 2°; N7-B8-O10-H29 180°; C2 on C4 equatorial; N7 on C6 equatorial; hydrogen bond O9-H···O12 1.78 Å,17.1
4,C1-C2-C4-C5 111°; C5-C6-N7-B8 -83°; C6-N7-B8-O9 57°; N7-B8-O9-H28 -170°; N7-B8-O10-H29 -170°; C2 on C4 equatorial; N7 on C6 equatorial,21.4
5,C1-C2-C4-C5 102°; C5-C6-N7-B8 111°; C6-N7-B8-O9 -144°; N7-B8-O9-H28 -166°; N7-B8-O10-H29 -170°; C2 on C4 equatorial; N7 on C6 equatorial,31.1

**CC(=O)[C@@H]1C[C@@H](N(C)C)N[C@](OCOc2ccnnn2)(C(F)F)N1**

conformer,shape,relative energy (kJ/mol)
1,C1-C2-C4-C5 -84°; C5-C6-N7-C8 63°; N10-C11-O12-C13 167°; C11-O12-C13-O14 81°; O12-C13-O14-C15 73°,0.0
2,C1-C2-C4-C5 -46°; C5-C6-N7-C8 -72°; N10-C11-O12-C13 -44°; C11-O12-C13-O14 -99°; O12-C13-O14-C15 170°,4.5
3,C1-C2-C4-C5 50°; C5-C6-N7-C8 -57°; N10-C11-O12-C13 49°; C11-O12-C13-O14 77°; O12-C13-O14-C15 71°,10.6
4,C1-C2-C4-C5 -180°; C5-C6-N7-C8 -50°; N10-C11-O12-C13 74°; C11-O12-C13-O14 -81°; O12-C13-O14-C15 -179°; C2 on C4 axial; N7 on C6 equatorial; O12 on C11 equatorial; C21 on C11 axial,13.0
5,C1-C2-C4-C5 90°; C5-C6-N7-C8 -162°; N10-C11-O12-C13 -71°; C11-O12-C13-O14 59°; O12-C13-O14-C15 71°,15.6